Conformers (calculated, isolated molecules, atoms numbered as in the SMILES, hydrogens last, ±0.4 kJ/mol)

CNc1nnc(OC[C@](/C=N/O)(OC)[C@H]2S[C@]2(Cl)C=O)o1:

| conformer | shape | relative energy (kJ/mol) |
| --- | --- | --- |
| 1 | C1-N2-C3-N4 -143°; N5-C6-O7-C8 12°; C6-O7-C8-C9 103°; O7-C8-C9-C10 -175°; C8-C9-C10-N11 -30° | 0.0 |
| 2 | C1-N2-C3-N4 -142°; N5-C6-O7-C8 17°; C6-O7-C8-C9 103°; O7-C8-C9-C10 -179°; C8-C9-C10-N11 -131° | 10.3 |
| 3 | C1-N2-C3-N4 -150°; N5-C6-O7-C8 5°; C6-O7-C8-C9 -94°; O7-C8-C9-C10 -53°; C8-C9-C10-N11 -21° | 10.4 |
| 4 | C1-N2-C3-N4 -144°; N5-C6-O7-C8 0°; C6-O7-C8-C9 177°; O7-C8-C9-C10 -74°; C8-C9-C10-N11 -14° | 10.5 |
| 5 | C1-N2-C3-N4 -146°; N5-C6-O7-C8 1°; C6-O7-C8-C9 -175°; O7-C8-C9-C10 179°; C8-C9-C10-N11 7° | 13.3 |

CNc1nnc(OC[C@](/C=N/O)(OC)[C@@H]2S[C@@]2(Cl)C=O)o1:

| conformer | shape | relative energy (kJ/mol) |
| --- | --- | --- |
| 1 | C1-N2-C3-N4 14°; N5-C6-O7-C8 -16°; C6-O7-C8-C9 -104°; O7-C8-C9-C10 -66°; C8-C9-C10-N11 126° | 0.0 |
| 2 | C1-N2-C3-N4 12°; N5-C6-O7-C8 -6°; C6-O7-C8-C9 -100°; O7-C8-C9-C10 -170°; C8-C9-C10-N11 5° | 3.6 |
| 3 | C1-N2-C3-N4 141°; N5-C6-O7-C8 -14°; C6-O7-C8-C9 -103°; O7-C8-C9-C10 -67°; C8-C9-C10-N11 -18° | 8.5 |
| 4 | C1-N2-C3-N4 144°; N5-C6-O7-C8 10°; C6-O7-C8-C9 100°; O7-C8-C9-C10 57°; C8-C9-C10-N11 37° | 14.3 |
| 5 | C1-N2-C3-N4 141°; N5-C6-O7-C8 -18°; C6-O7-C8-C9 -105°; O7-C8-C9-C10 -62°; C8-C9-C10-N11 -134° | 14.7 |

CC(=O)C[C@H]1CN1c1ccc(F)cc1:

| conformer | shape | relative energy (kJ/mol) |
| --- | --- | --- |
| 1 | C1-C2-C4-C5 167°; C2-C4-C5-C6 -154°; C6-N7-C8-C9 59° | 0.0 |
| 2 | C1-C2-C4-C5 163°; C2-C4-C5-C6 -151°; C6-N7-C8-C9 59° | 0.1 |
| 3 | C1-C2-C4-C5 -177°; C2-C4-C5-C6 90°; C6-N7-C8-C9 -126° | 8.0 |
| 4 | C1-C2-C4-C5 161°; C2-C4-C5-C6 -157°; C6-N7-C8-C9 -38° | 8.3 |
| 5 | C1-C2-C4-C5 -93°; C2-C4-C5-C6 91°; C6-N7-C8-C9 57° | 11.2 |

CC#CC/N=C/P(C)C:

| conformer | shape | relative energy (kJ/mol) |
| --- | --- | --- |
| 1 | C3-C4-N5-C6 -120°; N5-C6-P7-C8 -23° | 0.0 |
| 2 | C3-C4-N5-C6 -117°; N5-C6-P7-C8 -125° | 0.0 |
| 3 | C3-C4-N5-C6 -115°; N5-C6-P7-C8 -123° | 0.1 |
| 4 | C3-C4-N5-C6 -122°; N5-C6-P7-C8 -24° | 0.1 |
| 5 | C3-C4-N5-C6 -116°; N5-C6-P7-C8 22° | 0.7 |